# Geometry, computed (isolated molecules, Å, at the energy minimum)

## C#CO/N=C/c1nnon1, C4H2N4O2

Rotational constants (GHz): 6.448, 0.560, 0.515

12
C4H2N4O2
N 3.334 0.996 -0.116
O -1.885 -0.574 0.045
C -2.516 -0.811 1.172
C -3.161 -1.044 2.156
H -3.725 -1.248 3.030
C 1.410 0.460 -0.830
N -0.543 -0.184 0.298
O 3.292 1.070 -1.520
H -0.494 -0.063 -1.772
N 2.209 0.633 0.287
C 0.020 0.042 -0.824
N 2.058 0.723 -1.928

## COC(CC(C)C)(OC)C(N)=O, C8H17NO3

Rotational constants (GHz): 1.116, 0.729, 0.677

29
C8H17NO3
H 1.058 2.603 -1.031
H 1.063 1.324 2.505
O 1.242 -0.777 -0.638
H -0.475 0.838 -1.351
H -2.567 -2.220 -0.812
H -1.488 -1.425 -1.962
O 0.269 -1.629 1.822
H 2.752 2.617 -0.507
H -3.219 1.347 -0.048
H 2.427 -1.879 0.668
H 2.752 -2.033 -1.070
C -3.068 0.421 -0.603
C 0.730 0.152 0.259
H -2.990 0.672 -1.663
H -0.822 -2.206 -0.525
C 1.903 1.980 -0.739
C -1.817 -0.317 -0.136
H 0.557 0.086 3.615
C -0.619 0.623 -0.289
H 2.161 1.314 -1.562
O 1.623 1.243 0.441
C -1.658 -1.624 -0.902
C 2.497 -1.339 -0.276
H 3.265 -0.568 -0.205
H -1.938 -0.553 0.924
N 0.618 0.441 2.679
C 0.543 -0.456 1.668
H -0.847 1.566 0.213
H -3.953 -0.201 -0.474

## NCc1cnc(/C=N\O)nc1, C6H8N4O

Rotational constants (GHz): 2.999, 0.600, 0.511

19
C6H8N4O
N 1.392 0.024 -0.134
C -1.183 0.244 -0.927
H -2.433 -0.464 3.291
C 0.429 0.121 0.781
N -0.241 0.145 -1.862
H 3.120 -0.127 -0.433
C 1.018 0.042 -1.425
C -1.989 0.367 1.476
H -1.976 -1.555 2.173
C -0.911 0.245 0.436
H -2.205 0.322 -1.283
C 2.049 -0.065 -2.460
H -1.928 1.353 1.939
O 3.857 -0.199 -1.078
N 3.327 -0.175 -2.335
H 1.695 -0.054 -3.481
H -2.962 0.310 0.977
N -1.791 -0.626 2.528
H 0.732 0.091 1.819

## CCO[C@H]1C[C@H](C(=O)O)C[C@H]1/N=C/c1ccccn1, C14H18N2O3

Rotational constants (GHz): 0.563, 0.192, 0.159

37
C14H18N2O3
H -2.437 -0.845 1.780
N -0.576 0.494 -0.204
H -0.834 -0.741 -1.904
H -0.284 -2.803 -0.742
H 1.946 5.261 -1.658
H 3.807 -2.228 -0.415
C -0.693 -2.018 1.235
H 3.566 -0.496 -0.666
C 3.406 -1.482 -1.097
C 0.424 2.665 -0.434
H -0.547 -3.017 1.642
H 3.948 -1.541 -2.040
O -3.309 -2.919 2.718
H 1.531 -0.968 -2.017
C 0.245 3.023 0.902
N 1.021 3.456 -1.335
C -0.029 1.362 -0.952
H -3.054 -0.344 -0.477
C 1.934 -1.718 -1.328
C -2.191 -1.637 1.078
C 0.708 4.259 1.322
O 1.274 -1.639 -0.077
C -0.104 -1.886 -0.165
C 1.464 4.642 -0.912
H 1.758 -2.704 -1.772
C 1.334 5.088 0.396
H -0.188 -1.307 1.885
H 1.715 6.058 0.679
H -0.244 2.330 1.570
H -3.822 -3.728 2.837
O -3.468 -3.637 0.605
H 0.151 1.205 -2.020
H 0.588 4.571 2.349
C -0.942 -0.768 -0.814
C -2.347 -1.166 -0.378
H -2.698 -1.998 -0.989
C -3.060 -2.823 1.394